## Geometry, calculated (isolated molecules, Å, at the energy minimum)

20
C7H9N3S
H -1.0720 1.6863 2.5240
C 0.7173 -1.4770 0.2203
C -0.9075 0.9986 1.6951
N 0.0606 1.4094 -2.7702
H 1.2082 1.2329 1.3843
S -0.6902 -0.5975 2.5064
H 0.2256 -0.1805 -4.0397
C 0.2821 1.4834 0.8634
H 0.9670 -2.3965 -0.3074
C 0.2522 0.1214 -3.0023
H -1.4241 -1.7053 0.5023
H 0.2308 2.5669 0.7626
N 0.4739 -0.8351 -2.0916
H -0.4372 -2.6981 1.5634
C 0.2973 0.9334 -0.5314
N 0.0869 1.8186 -1.5000
C 0.4973 -0.4315 -0.8306
H 1.5624 -1.2038 0.8552
C -0.5126 -1.7143 1.1018
H -1.8180 0.9888 1.0943
SMILES: c1nnc2c(n1)CCSCC2